**Bond strengths (computed, gas phase, 298.15 K, some bonds left out, machine-learned potential, ±3 kJ/mol)**

**CN(c1c[nH]c2c(Oc3ccnnc3)cccc12)C1CCCS1**

| bond | radicals formed | bond dissociation enthalpy (kJ/mol) |
| --- | --- | --- |
| C-N | [CH3] + c1cc(Oc2ccnnc2)c2[nH]cc([N]C3CCCS3)c2c1 | 264.1 |
| C-N | C[N]C1CCCS1 + [c]1c[nH]c2c(Oc3ccnnc3)cccc12 | 410.7 |
| C-O | CN(c1c[nH]c2[c]cccc12)C1CCCS1 + [O]c1ccnnc1 | 366.3 |
| C-O | CN(c1c[nH]c2c([O])cccc12)C1CCCS1 + [c]1ccnnc1 | 303.3 |
| C-N | C[N]c1c[nH]c2c(Oc3ccnnc3)cccc12 + [CH]1CCCS1 | 248.6 |
| C-H | [CH2]N(c1c[nH]c2c(Oc3ccnnc3)cccc12)C1CCCS1 + [H] | 389.8 |
| C-H | CN(c1[c][nH]c2c(Oc3ccnnc3)cccc12)C1CCCS1 + [H] | 464.1 |
| N-H | CN(C1=C[N]c2c(Oc3ccnnc3)cccc21)C1CCCS1 + [H] | 342.8 |
| C-H | CN(c1c[nH]c2c(Oc3[c]cnnc3)cccc12)C1CCCS1 + [H] | 474.0 |
| C-H | CN(c1c[nH]c2c(Oc3c[c]nnc3)cccc12)C1CCCS1 + [H] | 454.2 |
| C-H | CN(c1c[nH]c2c(Oc3[c]nncc3)cccc12)C1CCCS1 + [H] | 455.8 |
| C-H | CN(c1c[nH]c2c(Oc3ccnnc3)[c]ccc12)C1CCCS1 + [H] | 482.0 |
| C-H | CN(c1c[nH]c2c(Oc3ccnnc3)c[c]cc12)C1CCCS1 + [H] | 474.7 |
| C-H | CN(c1c[nH]c2c(Oc3ccnnc3)cc[c]c12)C1CCCS1 + [H] | 473.5 |
| C-H | CN([C]1CCCS1)c1c[nH]c2c(Oc3ccnnc3)cccc12 + [H] | 373.6 |
| C-H | CN(c1c[nH]c2c(Oc3ccnnc3)cccc12)C1[CH]CCS1 + [H] | 405.0 |
| C-H | CN(c1c[nH]c2c(Oc3ccnnc3)cccc12)C1C[CH]CS1 + [H] | 405.8 |
| C-H | CN(c1c[nH]c2c(Oc3ccnnc3)cccc12)C1CC[CH]S1 + [H] | 383.9 |

**CN(c1cc(N)cc(P(C)C[Si](C)(C)C)c1)c1nccs1**

| bond | radicals formed | bond dissociation enthalpy (kJ/mol) |
| --- | --- | --- |
| C-N | [CH3] + CP(C[Si](C)(C)C)c1cc(N)cc([N]c2nccs2)c1 | 277.5 |
| C-N | CN(c1c[c]cc(P(C)C[Si](C)(C)C)c1)c1nccs1 + [NH2] | 437.1 |
| C-P | CN(c1c[c]cc(N)c1)c1nccs1 + C[P]C[Si](C)(C)C | 362.9 |
| C-P | CN(c1cc(N)cc([P]C[Si](C)(C)C)c1)c1nccs1 + [CH3] | 295.9 |
| C-P | C[P]c1cc(N)cc(N(C)c2nccs2)c1 + [CH2][Si](C)(C)C | 299.2 |
| C-Si | [CH2]P(C)c1cc(N)cc(N(C)c2nccs2)c1 + C[Si](C)C | 377.4 |
| C-Si | CN(c1cc(N)cc(P(C)C[Si](C)C)c1)c1nccs1 + [CH3] | 388.2 |
| C-N | C[N]c1cc(N)cc(P(C)C[Si](C)(C)C)c1 + [c]1nccs1 | 381.4 |
| C-H | [CH2]N(c1cc(N)cc(P(C)C[Si](C)(C)C)c1)c1nccs1 + [H] | 386.3 |
| C-H | CN(c1[c]c(N)cc(P(C)C[Si](C)(C)C)c1)c1nccs1 + [H] | 476.4 |
| N-H | CN(c1cc([NH])cc(P(C)C[Si](C)(C)C)c1)c1nccs1 + [H] | 384.7 |
| C-H | CN(c1cc(N)[c]c(P(C)C[Si](C)(C)C)c1)c1nccs1 + [H] | 475.8 |
| C-H | [CH2]P(C[Si](C)(C)C)c1cc(N)cc(N(C)c2nccs2)c1 + [H] | 407.8 |
| C-H | CN(c1cc(N)cc(P(C)[CH][Si](C)(C)C)c1)c1nccs1 + [H] | 392.5 |
| C-H | [CH2][Si](C)(C)CP(C)c1cc(N)cc(N(C)c2nccs2)c1 + [H] | 424.3 |
| C-H | CN(c1[c]c(P(C)C[Si](C)(C)C)cc(N)c1)c1nccs1 + [H] | 456.6 |
| C-H | CN(c1cc(N)cc(P(C)C[Si](C)(C)C)c1)c1n[c]cs1 + [H] | 475.6 |
| C-H | CN(c1cc(N)cc(P(C)C[Si](C)(C)C)c1)c1nc[c]s1 + [H] | 495.5 |